Enthalpies of isomers (computed, isolated molecules, 298.15 K)

**C7H12O3 (±0.009 eV)**

{"isomer": "COCC/C(O)=C/[C@@H]1CO1", "enthalpy_above_the_lowest_of_these_ev": 0.000}
{"isomer": "COCC/C(O)=C\\[C@@H]1CO1", "enthalpy_above_the_lowest_of_these_ev": 0.106}

**C9H13FO4 (±0.01 eV)**

{"isomer": "CC(=O)O[C@@H]1CC[C@@H](F)[C@@H](C(=O)O)C1", "enthalpy_above_the_lowest_of_these_ev": 0.000}
{"isomer": "CC(=O)O[C@@H]1CC[C@H](F)[C@@H](C(=O)O)C1", "enthalpy_above_the_lowest_of_these_ev": 0.007}
{"isomer": "CC(=O)O[C@@H]1CC[C@@H](F)[C@H](C(=O)O)C1", "enthalpy_above_the_lowest_of_these_ev": 0.022}
{"isomer": "CC(=O)O[C@@H]1CC[C@H](F)[C@H](C(=O)O)C1", "enthalpy_above_the_lowest_of_these_ev": 0.044}

**C11H20 (±0.02 eV)**

{"isomer": "C=C(C)[C@H]1CC[C@H](CC)CC1", "enthalpy_above_the_lowest_of_these_ev": 0.000}
{"isomer": "CC(C)C1=C[C@@H](C(C)(C)C)C1", "enthalpy_above_the_lowest_of_these_ev": 0.904}
{"isomer": "C=CCC[C@@H](C=C)C(C)(C)C", "enthalpy_above_the_lowest_of_these_ev": 0.931}
{"isomer": "C=CC[C@@H]1CC[C@H]1C(C)(C)C", "enthalpy_above_the_lowest_of_these_ev": 0.976}
{"isomer": "CC(C)(C)C/C=C/CC1CC1", "enthalpy_above_the_lowest_of_these_ev": 1.075}

**C13H16OS (±0.011 eV)**

{"isomer": "CS[C@@H]1CCc2ccccc2[C@H]1C(C)=O", "enthalpy_above_the_lowest_of_these_ev": 0.000}
{"isomer": "CS[C@@H]1CCc2ccccc2[C@@H]1C(C)=O", "enthalpy_above_the_lowest_of_these_ev": 0.013}

**C6H6O (±0.014 eV)**

{"isomer": "2-vinylfuran, C=Cc1ccco1", "enthalpy_above_the_lowest_of_these_ev": 0.000}
{"isomer": "C#C/C=C\\CC=O", "enthalpy_above_the_lowest_of_these_ev": 1.428}
{"isomer": "C#CC(=C)/C=C\\O", "enthalpy_above_the_lowest_of_these_ev": 1.567}
{"isomer": "C#C[C@@H]1C=C1CO", "enthalpy_above_the_lowest_of_these_ev": 3.314}

**C13H23N3O2S2 (±0.04 eV)**

{"isomer": "C=C[C@@H]1CCC[C@@H](NS(=O)(=O)[C@@H]2SCN[C@@H]3CN[C@@H]23)C1", "enthalpy_above_the_lowest_of_these_ev": 0.000}
{"isomer": "N[C@@]1(S[C@@]23NCCCO[C@]24CCC[C@@H]4CS3)CCON1", "enthalpy_above_the_lowest_of_these_ev": 0.277}

**C13H13N (±0.01 eV)**

{"isomer": "C#CC/C=C/C=C/c1ccc(N)cc1", "enthalpy_above_the_lowest_of_these_ev": 0.000}
{"isomer": "C#CC/C=C\\C=C\\c1ccc(N)cc1", "enthalpy_above_the_lowest_of_these_ev": 0.076}
{"isomer": "C#CC/C=C/C=C\\c1ccc(N)cc1", "enthalpy_above_the_lowest_of_these_ev": 0.097}
{"isomer": "C#CC/C=C\\C=C/c1ccc(N)cc1", "enthalpy_above_the_lowest_of_these_ev": 0.184}

**C6H12FN (±0.016 eV)**

{"isomer": "F[C@@H]1CCCCCN1", "enthalpy_above_the_lowest_of_these_ev": 0.000}
{"isomer": "C=CC[C@@H](CN)CF", "enthalpy_above_the_lowest_of_these_ev": 0.847}
{"isomer": "CCN(C)/C=C/CF", "enthalpy_above_the_lowest_of_these_ev": 1.011}
{"isomer": "CN(C)[C@@H]1CC[C@H]1F", "enthalpy_above_the_lowest_of_these_ev": 1.221}
{"isomer": "CN(C)C/C=C/CF", "enthalpy_above_the_lowest_of_these_ev": 1.314}